**Computed isomers (isolated molecules, 298.15 K)**

**C16H27BrN2O2S2 (±0.3 kcal/mol)**

isomer	enthalpy above the lowest of these (kcal/mol)
C[C@]1(/N=N/C2CCCCC2)CC[C@@H](S(C)(=O)=O)[C@@]2(Br)SCC[C@@H]21	4.2
C[C@]1(/N=N/C2CCCCC2)CC[C@H](S(C)(=O)=O)[C@@]2(Br)SCC[C@@H]21	2.1
C[C@]1(/N=N/C2CCCCC2)CC[C@@H](S(C)(=O)=O)[C@]2(Br)SCC[C@H]21	0.0

**C7H9NO4 (±0.2 kcal/mol)**

isomer	enthalpy above the lowest of these (kcal/mol)
CC(=O)N[C@H]1C[C@H](C=O)C(=O)O1	0.6
CC(=O)N[C@H]1C[C@@H](C=O)C(=O)O1	0.0

**C10H13NO2 (±0.6 kcal/mol)**

isomer	enthalpy above the lowest of these (kcal/mol)
CCOc1ccccc1CC(N)=O	0.0
CC(=O)c1cc(C2CC2)c(CN)o1	42.8

**C16H18N4O2S (±0.3 kcal/mol)**

isomer	enthalpy above the lowest of these (kcal/mol)
NC(=O)c1ccnnc1O[C@H]1NCC[C@H]1CSc1ccccc1	0.0
NC(=O)c1ccnnc1O[C@H]1NCC[C@@H]1CSc1ccccc1	2.5